Heats of reaction (calculated, isolated molecules, 298.15 K, machine-learned potential, ±0.6 kcal/mol):

reaction	ΔH (kcal/mol)
CC(C)(C)CC=[N+]=[N-] + methane, C → diazomethane, C=[N+]=[N-] + CCC(C)(C)C	4.4